**Conformers, computed (isolated molecules, atoms numbered as in the SMILES, hydrogens last, from a machine-learned potential, ±0.004 eV)**

**CC(=O)[C@H]1C[C@H]1c1ccc(C(F)(F)F)cc1**

conformer,shape,ΔE (eV)
1,C1-C2-C4-C5 178°; C5-C6-C7-C8 0°; C9-C10-C11-F12 7°,0.000
2,C1-C2-C4-C5 173°; C5-C6-C7-C8 178°; C9-C10-C11-F12 -82°,0.001
3,C1-C2-C4-C5 179°; C5-C6-C7-C8 1°; C9-C10-C11-F12 -56°,0.002

**CC(=O)[C@H]1C[C@@H]1c1ccc(C(F)(F)F)cc1**

conformer,shape,ΔE (eV)
1,C1-C2-C4-C5 151°; C5-C6-C7-C8 148°; C9-C10-C11-F12 136°,0.000
2,C1-C2-C4-C5 152°; C5-C6-C7-C8 151°; C9-C10-C11-F12 -53°,0.002
3,C1-C2-C4-C5 149°; C5-C6-C7-C8 -132°; C9-C10-C11-F12 -31°,0.048
4,C1-C2-C4-C5 147°; C5-C6-C7-C8 -119°; C9-C10-C11-F12 -162°,0.056
5,C1-C2-C4-C5 150°; C5-C6-C7-C8 -118°; C9-C10-C11-F12 -82°,0.057

**CC(=O)[C@H]1C[C@H]1c1ccc(Cl)cc1**

conformer,shape,ΔE (eV)
1,C1-C2-C4-C5 178°; C5-C6-C7-C8 -177°,0.000
2,C1-C2-C4-C5 -8°; C5-C6-C7-C8 136°,0.061

**CC(=O)[C@H]1C[C@H]1c1ccccc1**

conformer,shape,ΔE (eV)
1,C1-C2-C4-C5 -180°; C5-C6-C7-C8 -178°,0.000
2,C1-C2-C4-C5 -10°; C5-C6-C7-C8 -42°,0.046

**CC(=O)C[C@H]1C[C@H]1Br**

conformer,shape,ΔE (eV)
1,C1-C2-C4-C5 165°; C2-C4-C5-C6 -153°,0.000
2,C1-C2-C4-C5 -171°; C2-C4-C5-C6 92°,0.025
3,C1-C2-C4-C5 177°; C2-C4-C5-C6 88°,0.028
4,C1-C2-C4-C5 -86°; C2-C4-C5-C6 89°,0.065

**CC(=O)C[C@H]1C[C@H]1C1CCC1**

conformer,shape,ΔE (eV)
1,C1-C2-C4-C5 -46°; C2-C4-C5-C6 -144°; C6-C7-C8-C9 -91°,0.000
2,C1-C2-C4-C5 165°; C2-C4-C5-C6 -155°; C6-C7-C8-C9 -100°,0.003
3,C1-C2-C4-C5 -176°; C2-C4-C5-C6 92°; C6-C7-C8-C9 -98°,0.033
4,C1-C2-C4-C5 -82°; C2-C4-C5-C6 90°; C6-C7-C8-C9 -96°,0.036
5,C1-C2-C4-C5 170°; C2-C4-C5-C6 -155°; C6-C7-C8-C9 -99°,0.039